Computed geometry (isolated molecules, Å, at the energy minimum)

32
C15H15NO
H 1.963 -4.439 -4.141
H 0.297 -3.550 -2.609
C -0.005 0.054 2.095
C -0.219 -1.741 -3.759
C 0.498 1.989 0.589
H -1.293 -1.941 -3.786
N -1.851 -0.583 6.511
O -0.773 0.592 -0.839
H 1.062 3.876 1.369
H 1.358 3.616 -0.434
C -0.893 -0.294 -1.860
H 0.381 -0.621 1.346
H -1.916 -0.634 -1.945
C -0.981 0.384 4.270
H 0.877 1.654 -1.486
C 0.532 1.096 -0.613
H -1.461 2.414 4.781
C -0.034 1.431 1.851
H 1.085 -0.386 -2.592
H 1.700 -3.005 -5.277
H 0.060 -1.341 -4.736
C 0.992 3.230 0.506
C -1.041 1.759 4.032
H 1.221 0.259 -0.458
C 0.063 -0.729 -2.684
C -0.576 2.269 2.831
H -0.433 -1.532 3.476
C 0.528 -3.022 -3.528
C -1.464 -0.151 5.509
C 1.446 -3.515 -4.356
H -0.656 3.329 2.642
C -0.466 -0.468 3.294

Structure: C=CC/C=C/OCC(=C)c1ccc(C#N)cc1

52
C19H28N4O
C -3.381 0.652 -2.100
C 2.292 -0.522 1.504
H 0.425 -0.267 -2.397
H 1.572 -2.393 0.740
H 2.469 1.931 0.556
C -1.130 -2.120 1.065
H 3.838 -1.502 0.383
O 2.565 2.209 -0.367
H -0.867 4.405 -1.437
C -2.842 -0.371 0.239
N 4.587 0.354 0.939
H 0.732 2.448 -1.114
C -1.960 -1.567 -0.132
H -4.175 1.242 -2.556
H -1.300 0.286 2.467
H -1.721 -1.440 -2.269
C -0.911 1.182 -1.614
C -1.084 -1.378 -1.387
H 4.347 1.103 1.575
H -2.449 -1.704 2.757
H 2.610 0.266 -1.091
H 4.160 -1.313 2.093
N 2.012 0.664 2.055
H 0.547 1.861 2.864
C 3.239 1.162 -1.052
C -2.204 1.544 -1.896
H -4.529 0.794 -0.295
H -4.552 -0.805 -1.009
H -2.822 -3.189 1.886
H -2.641 -2.392 -0.376
H -1.423 -3.114 2.963
H -3.137 -0.139 -2.808
H -3.374 -0.618 1.161
C -0.298 0.014 2.174
C -0.032 -1.189 1.516
C -1.138 3.369 -1.549
H -2.221 0.496 0.459
H -0.418 -2.244 -1.451
C 0.740 0.901 2.403
H 5.229 1.706 -0.482
C -3.903 0.045 -0.782
N -2.335 2.919 -1.845
C 3.757 -0.800 1.215
H 5.055 0.054 -1.062
C -2.010 -2.553 2.237
C 1.303 -1.464 1.230
N -0.238 2.365 -1.399
H 3.382 1.507 -2.076
C -0.203 -0.129 -1.510
C 4.589 0.824 -0.439
H -0.636 -3.018 0.681
H 0.483 -0.074 -0.666

Structure: C[C@H](c1ccnc(CNCCO)c1)[C@H]1CCCc2nc[nH]c2CC1